Enthalpies of isomers (computed, gas phase, 298.15 K, ±1.8 kJ/mol)

C8H10N2O2

isomer                            enthalpy above the lowest of these (kJ/mol)
N[C@@H](C[N+](=O)[O-])c1ccccc1    296.9
C[C@@H](N)c1ccc([N+](=O)[O-])cc1  291.6
CO/C(Cc1ccncc1)=N/O               237.4
NC(=O)C[C@@H](O)c1ccncc1          0.0

C17H20N3O2P

isomer                                     enthalpy above the lowest of these (kJ/mol)
CP(C)c1cc(C#CCC(C)(C)c2ccc(/C=N\O)o2)ncn1  1.3
CP(C)c1cc(C#CCC(C)(C)c2ccc(/C=N/O)o2)ncn1  0.0